Computed isomers (isolated molecules, 298.15 K)

**C12H10N2O3 (±1.1 kJ/mol)**

isomer: enthalpy above the lowest of these (kJ/mol)
N#Cc1ccc([C@H]2CC[C@@H]([N+](=O)[O-])C2=O)cc1: 0.0
N#Cc1ccc([C@H]2CC[C@H]([N+](=O)[O-])C2=O)cc1: 3.1

**C18H21N3O (±4 kJ/mol)**

c1nc2c(c(COc3ccc4c(c3)NCCC4)n1)CCCC2: 0.0
c1ccc2c(/N=N/[C@]34CCCC[C@@H]3CCOC4)cncc2c1: 120.6
C#C[C@H]1CC[C@@H]2CCC[C@]2(Oc2cccc3n[nH]nc23)CC1: 273.6